Conformers of CN[C@H]1CC[C@@H](S(C)(=O)=O)[C@H](Cl)C1 (calculated, isolated molecules, atoms numbered as in the SMILES, hydrogens last, machine-learned potential, ±0.1 kcal/mol)

| conformer | shape | relative energy (kcal/mol) |
| --- | --- | --- |
| 1 | C1-N2-C3-C4 65°; C5-C6-S7-C8 -70°; N2 on C3 equatorial; S7 on C6 axial; Cl12 on C11 axial | 0.00 |
| 2 | C1-N2-C3-C4 65°; C5-C6-S7-C8 -162°; N2 on C3 equatorial; S7 on C6 axial; Cl12 on C11 axial | 0.01 |
| 3 | C1-N2-C3-C4 -71°; C5-C6-S7-C8 -69°; N2 on C3 equatorial; S7 on C6 axial; Cl12 on C11 axial | 1.15 |
| 4 | C1-N2-C3-C4 71°; C5-C6-S7-C8 -41°; N2 on C3 axial; S7 on C6 equatorial; Cl12 on C11 equatorial | 2.28 |
| 5 | C1-N2-C3-C4 157°; C5-C6-S7-C8 -175° | 2.33 |